Conformers, calculated (gas phase, atoms numbered as in the SMILES, hydrogens last, machine-learned potential, ±0.4 kJ/mol)

**CP(C)c1cccc2c([N+](=O)[O-])csc12**

conformer	shape	ΔE (kJ/mol)
1	C1-P2-C4-C5 101°; C8-C9-N10-O11 0°	0.0
2	C1-P2-C4-C5 52°; C8-C9-N10-O11 0°	0.2
3	C1-P2-C4-C5 129°; C8-C9-N10-O11 1°	6.9

**COC(=O)c1cnnn1C**

conformer	shape	ΔE (kJ/mol)
1	C1-O2-C3-O4 0°; O2-C3-C5-C6 0°	0.0
2	C1-O2-C3-O4 0°; O2-C3-C5-C6 180°	7.3

**CC/C=C/C=N/[SiH3]**

conformer	shape	ΔE (kJ/mol)
1	C1-C2-C3-C4 119°; C3-C4-C5-N6 -180°	0.0
2	C1-C2-C3-C4 0°; C3-C4-C5-N6 -180°	7.3
3	C1-C2-C3-C4 0°; C3-C4-C5-N6 0°	17.5
4	C1-C2-C3-C4 -119°; C3-C4-C5-N6 1°	17.8

**CC/C=C\C=N/[SiH3]**

conformer	shape	ΔE (kJ/mol)
1	C1-C2-C3-C4 119°; C3-C4-C5-N6 -179°	0.0
2	C1-C2-C3-C4 117°; C3-C4-C5-N6 -180°	2.2
3	C1-C2-C3-C4 130°; C3-C4-C5-N6 53°	10.1